Electron affinities of radicals (calculated, gas phase, 298.15 K, machine-learned potential, ±2 kJ/mol)

radical,anion,electron affinity (kJ/mol)
[CH2]C(=O)C(F)Cc1ccc(Cl)cc1,[CH2-]C(=O)C(F)Cc1ccc(Cl)cc1,228.6
CC(=O)[C](F)Cc1ccc(Cl)cc1,CC(=O)[C-](F)Cc1ccc(Cl)cc1,187.6
[NH]NC1CCC(C(=O)O)CC1,[NH-]NC1CCC(C(=O)O)CC1,18.3
N[N]C1CCC(C(=O)O)CC1,N[N-]C1CCC(C(=O)O)CC1,27.9
NNC1CC[C](C(=O)O)CC1,NNC1CC[C-](C(=O)O)CC1,165.5
NNC1CCC(C([O])=O)CC1,NNC1CCC(C(=O)[O-])CC1,340.0
N[C](Cl)C(=O)OCCO,N[C-](Cl)C(=O)OCCO,176.8
NC(Cl)C(=O)OCC[O],NC(Cl)C(=O)OCC[O-],216.2
CO[C]1C(=O)NC(=O)C1S,CO[C-]1C(=O)NC(=O)C1S,193.3
COC1[C](S)C(=O)NC1=O,COC1C(=O)NC(=O)[C-]1S,230.5
COC1C(=O)NC(=O)C1[S],COC1C(=O)NC(=O)C1[S-],286.1
COC(=O)C=NC[CH]C(=O)O,COC(=O)C=NC[CH-]C(=O)O,217.2
COC(=O)C=NCCC([O])=O,COC(=O)C=NCCC(=O)[O-],353.7
[CH2]C(=O)NC(N)C(=O)NCC(N)=O,[CH2-]C(=O)NC(N)C(=O)NCC(N)=O,248.3
CC(=O)[N]C(N)C(=O)NCC(N)=O,CC(=O)[N-]C(N)C(=O)NCC(N)=O,362.3
CC(=O)N[C](N)C(=O)NCC(N)=O,CC(=O)N[C-](N)C(=O)NCC(N)=O,168.4
CC(=O)NC([NH])C(=O)NCC(N)=O,CC(=O)NC([NH-])C(=O)NCC(N)=O,222.4
CC(=O)NC(N)C(=O)[N]CC(N)=O,CC(=O)NC(N)C(=O)[N-]CC(N)=O,361.3
CC(=O)NC(N)C(=O)N[CH]C(N)=O,CC(=O)NC(N)C(=O)N[CH-]C(N)=O,172.1
CC(=O)NC(N)C(=O)NCC([NH])=O,CC(=O)NC(N)C(=O)NCC([NH-])=O,338.9
[C]#CCNCC(C)=O,[C-]#CCNCC(C)=O,307.8
C#CC[N]CC(C)=O,C#CC[N-]CC(C)=O,147.1
C#CCN[CH]C(C)=O,C#CCN[CH-]C(C)=O,128.3
C#CCNCC([CH2])=O,C#CCNCC([CH2-])=O,207.6
CC1(C=N[O])CCC1S,CC1(C=N[O-])CCC1S,173.1
CC1(C=NO)CCC1[S],CC1(C=NO)CCC1[S-],225.8
[CH2]C(=O)C1CC(C(N)=O)CCC1=O,[CH2-]C(=O)C1CC(C(N)=O)CCC1=O,248.5
CC(=O)[C]1CC(C(N)=O)CCC1=O,CC(=O)[C-]1CC(C(N)=O)CCC1=O,272.0
CC(=O)C1C[C](C(N)=O)CCC1=O,CC(=O)C1C[C-](C(N)=O)CCC1=O,177.0
CC(=O)C1CC(C([NH])=O)CCC1=O,CC(=O)C1CC(C([NH-])=O)CCC1=O,327.7
CC(=O)C1CC(C(N)=O)C[CH]C1=O,CC(=O)C1CC(C(N)=O)C[CH-]C1=O,212.5
[CH2]S(=O)(=O)c1ccc2c(C(F)(F)F)c[nH]c2c1,[CH2-]S(=O)(=O)c1ccc2c(C(F)(F)F)c[nH]c2c1,240.1
CS(=O)(=O)c1ccc2c(c1)[N]C=C2C(F)(F)F,CS(=O)(=O)c1ccc2c(C(F)(F)F)c[n-]c2c1,362.0